Calculated conformers of O=C(OCCO)[C@@H](O)Cc1ccccc1 (gas phase, atoms numbered as in the SMILES, hydrogens last, machine-learned potential, ±0.004 eV)

{"conformer": "1", "shape": "O1-C2-O3-C4 -2°; C2-O3-C4-C5 -174°; O3-C4-C5-O6 68°; C4-C5-O6-H20 -60°; O1-C2-C7-O8 -25°; hydrogen bond O8-H···O1 2.12 Å", "energy_above_the_lowest_ev": 0.000}
{"conformer": "2", "shape": "O1-C2-O3-C4 0°; C2-O3-C4-C5 -150°; O3-C4-C5-O6 72°; C4-C5-O6-H20 -60°; O1-C2-C7-O8 12°; hydrogen bond O8-H···O1 2.05 Å", "energy_above_the_lowest_ev": 0.030}
{"conformer": "3", "shape": "O1-C2-O3-C4 -2°; C2-O3-C4-C5 -176°; O3-C4-C5-O6 -70°; C4-C5-O6-H20 174°; O1-C2-C7-O8 -1°; hydrogen bond O8-H···O1 2.04 Å", "energy_above_the_lowest_ev": 0.098}
{"conformer": "4", "shape": "O1-C2-O3-C4 -5°; C2-O3-C4-C5 71°; O3-C4-C5-O6 -95°; C4-C5-O6-H20 48°; O1-C2-C7-O8 -10°; hydrogen bond O6-H···O1 1.94 Å; hydrogen bond O8-H···O1 2.06 Å", "energy_above_the_lowest_ev": 0.107}
{"conformer": "5", "shape": "O1-C2-O3-C4 0°; C2-O3-C4-C5 85°; O3-C4-C5-O6 172°; C4-C5-O6-H20 174°; O1-C2-C7-O8 169°", "energy_above_the_lowest_ev": 0.161}